Calculated geometry (gas phase, Å, at the energy minimum)

42
C16H18N4O4
O -1.2914 -5.4499 4.7341
C -0.7326 0.5570 -1.6105
H -2.4209 -0.4543 -0.8326
H -0.0768 4.0024 0.3913
C -0.8492 -3.1757 3.2457
C 1.3483 2.1834 1.3925
H 0.9407 0.3363 -0.4849
H 2.7500 1.7337 -3.2167
H -1.1851 -1.4968 -1.5257
H -1.5016 -6.3048 5.1285
C -1.8007 -4.2813 1.3325
N 2.3842 2.2034 -0.7770
H 1.1816 4.9887 -0.3586
C 0.8037 3.9755 -0.2453
O -2.1755 -6.5516 2.9989
O -1.3097 1.1023 -2.5369
C -1.4315 -4.3110 2.6736
C 1.9046 3.0421 0.3305
N -0.7216 -0.8647 0.4007
H 0.3156 3.2054 -4.2422
H 1.1539 1.1009 -3.6377
C 0.5055 3.3953 -1.6187
C -0.6351 -2.0433 2.4853
O 1.1692 4.1559 -2.6151
H 2.7391 3.5925 0.7589
C 1.2479 2.0406 -1.6849
H 3.1124 2.7090 -1.2639
H -1.9117 -3.1460 -0.4693
C 1.6782 1.9181 -3.1511
H 2.0151 3.7049 -4.4142
N 0.8616 1.5068 2.1945
C -1.3426 -0.6299 -0.8831
H -0.6520 -0.0442 0.9863
C 1.2809 3.2792 -3.7367
C -1.0024 -2.0137 1.1310
H -0.5561 3.2979 -1.8468
C -1.6797 -5.5441 3.4420
H -0.5641 -3.1876 4.2869
H -2.2578 -5.1599 0.9005
C -1.5981 -3.1450 0.5634
N 0.4795 0.9391 -1.1490
H -0.1758 -1.1664 2.9237

Structure: N#C[C@@H]1C[C@H]2OCC[C@@]2(NC(=O)CNc2ccc(C(=O)O)cc2)N1

42
C16H18N4O4
H 1.7191 -1.2026 -3.2628
C -1.8585 3.3153 0.3014
O 0.5073 3.1054 -0.2585
H -0.4874 1.1309 -1.1254
C -0.2979 0.4931 2.1896
C 0.8613 1.1406 1.3519
N -1.5245 1.2935 1.9198
N -0.7183 -0.6857 -2.4423
C 2.1380 -2.9540 -0.3874
H -0.4154 -0.5499 1.8892
N 0.2606 0.5022 4.7545
C 0.1790 2.4196 0.9249
H -2.5322 -1.5781 -1.7801
C -0.6697 3.9235 -0.5093
C 0.8629 -2.7962 0.1464
C 1.4796 -1.6572 -2.3101
H -2.6821 -0.1457 -2.7895
O 4.3177 -3.8709 -0.1118
H -0.4624 4.9458 -0.1956
H -1.0916 -1.9702 -0.1036
H 1.7536 1.2937 1.9507
H 0.1627 3.1117 1.7745
H -0.8404 3.9090 -1.5828
C -2.2718 0.2530 -0.7482
C 0.1967 -1.4825 -1.7686
H 3.5633 -4.6644 1.8637
C 2.4341 -2.3835 -1.6284
H -0.5683 -0.6141 -3.4328
H 0.6236 -3.2458 1.0990
C -0.1055 -2.0691 -0.5350
N -1.2590 1.0919 -0.4762
H 3.4250 -2.5164 -2.0381
C 3.1999 -3.7061 0.3103
C -1.2493 1.9808 0.6934
H 1.1057 0.5023 0.5049
O 2.7975 -4.2046 1.4986
H -2.3506 0.7128 1.8519
C -2.0889 -0.6039 -1.9995
O -3.2824 0.1479 -0.0655
C 0.0005 0.5033 3.6279
H -2.7631 3.2207 -0.2929
H -2.0684 3.9038 1.1917

Structure: N#C[C@@H]1C[C@H]2OCC[C@]2(NC(=O)CNc2ccc(C(=O)O)cc2)N1

33
C11H16BrN3OS
C -0.9123 1.1611 -0.2890
C 0.1438 -3.1264 -0.5979
C 0.0451 1.2058 1.9385
H -1.6336 1.9560 -0.0976
H -1.7350 0.1120 1.3951
C -0.7472 0.3258 0.9817
H -0.5802 2.0406 2.2611
H -1.2837 0.9793 -2.4117
H 0.0086 -3.6080 -2.5852
Br -2.4863 -2.3067 0.0430
N -0.2397 -3.9948 -1.6859
H 2.0892 1.0575 1.2069
C 1.2596 1.7611 1.1741
H -2.4571 0.1859 -1.3776
C -0.6285 -1.8108 -0.4241
N 1.3710 4.2047 1.3393
H 1.0074 -0.7955 0.4226
S 0.7206 1.9464 -0.5587
H -0.0088 -1.5953 1.6171
C -1.3920 0.3797 -1.5077
H 0.0636 -3.6730 0.3421
H 1.1954 -2.8635 -0.7296
H 0.9333 4.2370 0.4363
C -0.7134 -0.9807 -1.7176
H 0.3767 0.6727 2.8287
O 2.4135 2.9211 2.8862
C 0.6276 -0.8680 -2.3106
H -1.3053 -1.5423 -2.4425
H -1.2306 -4.1944 -1.6742
N 1.6694 -0.8611 -2.8136
H 1.7029 5.0446 1.7763
C 1.7576 3.0216 1.8667
C -0.0317 -0.9926 0.7079

Structure: N#C[C@@H]1C[C@@H]2S[C@@H](C(N)=O)C[C@@H]2C[C@]1(Br)CN

33
C11H16BrN3OS
H 1.5749 3.5010 1.0625
O 3.1999 2.9002 -0.9117
Br -3.1282 -1.5924 -1.7335
H 0.8880 0.2567 -0.4975
H -1.3977 -3.7627 -1.6078
C -0.2718 0.5829 1.2572
N 3.5874 1.1543 0.4718
H 0.4257 -1.4582 1.2743
N -3.8115 -0.2195 1.6703
C -0.4658 -0.8926 1.5469
C -1.1887 0.3633 -1.0523
H -1.1827 1.1167 1.5407
S 1.1111 1.3865 2.1283
H 0.1926 -3.9702 -1.3158
C -0.3781 -2.0147 -1.3679
C 0.3699 2.3024 -0.3005
C -1.4680 -1.1159 -0.7815
H -1.7714 -2.4780 0.8445
C 1.5175 2.4741 0.7076
H 0.5763 -1.7397 -0.9182
H 4.4930 1.0018 0.0679
C 2.8555 2.1945 0.0183
H -0.3117 -1.7846 -2.4362
C -0.0013 0.8319 -0.2181
H -1.0002 0.5035 -2.1177
H 0.7014 2.6164 -1.2888
H 3.2796 0.6284 1.2699
N -0.6150 -3.4171 -1.0671
H -0.4821 2.9166 -0.0032
H -2.0745 0.9484 -0.7957
C -2.8896 -0.7607 1.2292
C -1.6714 -1.4002 0.7209
H -0.6629 -1.0730 2.6032

Structure: N#C[C@@H]1C[C@H]2S[C@@H](C(N)=O)C[C@@H]2C[C@@]1(Br)CN

33
C11H16BrN3OS
H -1.9737 1.8477 2.2288
H 0.1557 -4.1275 -1.3010
H -1.6369 0.0901 -1.0576
C 0.4164 0.7115 -0.9144
H 1.2121 -3.1665 -0.3083
N -0.4418 0.5455 4.4611
C 0.9285 0.1545 -2.2397
H 2.1140 0.5339 2.1375
C 0.0377 0.0026 1.9420
N -2.7704 1.9668 0.2328
H 2.3383 1.3979 -0.2399
H 1.0849 1.8760 1.7019
H -0.8843 2.3926 0.9570
C -0.2534 0.2838 3.3505
H 0.1233 1.7568 -1.0404
H 1.6378 0.8594 -2.6738
H 0.2730 -1.0604 1.8586
C 1.6525 -1.1687 -1.9476
C 1.6092 0.6366 0.0385
H -3.5882 1.4226 0.4779
C -0.7852 -0.0857 -0.4045
Br -2.6092 -0.9486 1.5684
C 1.2679 0.8175 1.5109
H 0.1326 -0.0214 -2.9615
N 0.7708 -3.3419 -1.1929
C -1.6986 1.7000 1.1800
C -1.1625 0.2808 1.0234
H 2.4604 -1.3166 -2.6633
C 0.7341 -2.3790 -2.1411
H -3.0376 2.9401 0.2816
H -0.5657 -1.1532 -0.4235
S 2.3964 -0.9848 -0.2897
O 0.0621 -2.4624 -3.1514

Structure: N#C[C@@H]1C[C@H]2S[C@@H](C(N)=O)C[C@H]2C[C@]1(Br)CN

31
C13H14N2O2
C -0.9184 1.6858 1.7741
H 1.6152 0.4604 -0.4058
O 0.2535 -2.8547 0.9527
C -1.7945 1.9382 -0.5169
C 2.7824 -3.9490 -1.4117
H -1.5313 2.4000 -1.4656
C 1.7964 -3.9571 -0.4393
C -0.5633 1.4582 0.2755
C -2.3716 2.1684 1.7843
C -0.2926 -0.0040 0.0086
H -0.2631 2.4519 2.1854
H -2.6038 2.8010 2.6378
H -0.7885 0.7810 2.3638
N -1.2867 5.2031 0.5097
H 3.2695 -4.8730 -1.6876
H 1.5019 -4.8708 0.0560
H -2.4459 1.0858 -0.7053
H 3.9008 -2.7380 -2.7990
C 1.1552 -2.7804 -0.0490
C -1.8546 4.1958 0.4758
N 0.9853 -0.3163 -0.2996
C 1.5162 -1.5809 -0.6754
C -2.5232 2.8906 0.4398
H 0.3085 2.0564 0.0109
C 3.1392 -2.7558 -2.0340
C 2.4997 -1.5842 -1.6654
H 2.7596 -0.6480 -2.1433
H -0.4414 -2.1876 0.7757
H -3.0518 1.3173 1.7844
O -1.1897 -0.8394 0.1065
H -3.5629 3.0453 0.1568

Structure: N#C[C@@H]1CC[C@@H](C(=O)Nc2ccccc2O)C1